## Enthalpies of isomers, computed (gas phase, 298.15 K)

### C5H14N2 (±0.3 kcal/mol)

isomer: ΔH relative to the lowest isomer listed (kcal/mol)
CCNCN(C)C: 8.3
CCCNCCN: 0.0

### C11H10F3NO2 (±0.3 kcal/mol)

O=C(Cc1ccc(C(F)(F)F)cc1)/N=C\CO: 0.6
O=C(Cc1ccc(C(F)(F)F)cc1)/N=C/CO: 0.0

### C4H8FNO4 (±0.2 kcal/mol)

CO[C@]1(F)O[C@@H](O)O[C@@H]1N: 1.7
CO[C@]1(F)O[C@H](O)O[C@H]1N: 1.3
CO[C@]1(F)O[C@@H](O)O[C@H]1N: 0.5
CO[C@]1(F)O[C@H](O)O[C@@H]1N: 0.0

### C9H10OS (±0.5 kcal/mol)

C#C/C=C/C=C/C=C/[S@](C)=O: 87.8
CC#CCSCc1ccco1: 53.9
C[S@](=O)[C@@H]1C=CC2=CC=C[C@@H]21: 51.5
OCC1=C[C@H](c2cccs2)C1: 42.0
CS/C=C/C=C\c1ccco1: 35.1
C=C(/C=C/CO)c1cccs1: 31.7
CSc1ccc([C@H]2CO2)cc1: 29.0
C=CCOc1cccc(S)c1: 24.6
COc1ccc([C@H]2CS2)cc1: 23.6
C=Cc1cc(O)cc(SC)c1: 11.9
COC(=S)Cc1ccccc1: 9.6
CC(=O)c1c(C)cccc1S: 0.0

### C6H12N2O2S (±0.5 kcal/mol)

CN(C)C[C@H](C#N)S(C)(=O)=O: 30.2
CN(C)[C@H](C#N)CS(C)(=O)=O: 27.1
C/N=C(\CNC(C)=O)[S@](C)=O: 22.4
C/N=C(/C[S@](C)=O)NC(C)=O: 14.8
CS(=O)(=O)C[C@H](N)CCC#N: 12.3
CO/C(CNC(C)=O)=N/CS: 7.8
CC(=O)NCC(=S)OCCN: 3.9
CC(=O)NCOC(=S)CCN: 0.0

### C14H17NO2 (±0.3 kcal/mol)

CC(=O)NC/C=C/C(=O)CCc1ccccc1: 0.7
CC(=O)NC/C=C\C(=O)CCc1ccccc1: 0.0

### C12H18S (±0.2 kcal/mol)

C#CC/C=C\S[C@H](C=C)C(C)(C)C: 0.4
C#CC/C=C/S[C@H](C=C)C(C)(C)C: 0.0

### C18H28ClNOS3 (±0.3 kcal/mol)

NCCCOC[C@H](c1cc2c(s1)CCSC2)[C@@]1(S)CC[C@@H](Cl)CC1: 2.4
NCCCOC[C@H](c1cc2c(s1)CCSC2)[C@@]1(S)CC[C@H](Cl)CC1: 0.0